**Calculated bond lengths and angles (isolated molecules, atoms numbered as in the SMILES, hydrogens last)**

C[Si](C)(C)Oc1c(N)nc(C(F)(F)F)c(C(F)(F)F)c1[N+](=O)[O-]

bond	length (Å)
C1-Si2	1.859
Si2-C3	1.848
Si2-C4	1.852
Si2-O5	1.696
O5-C6	1.341
C6:C7	1.412
C7-N8	1.363
C7:N9	1.323
N9:C10	1.332
C10-C11	1.526
C11-F12	1.325
C11-F13	1.334
C11-F14	1.335
C10:C15	1.393
C15-C16	1.513
C16-F17	1.331
C16-F18	1.331
C16-F19	1.338
C15:C20	1.404
C20-N21	1.468
N21=O22	1.220
N21-O23	1.216
C20:C6	1.377

angle	value (degrees)
C1-Si2-C3	110.3
C1-Si2-C4	111.4
C1-Si2-O5	106.0
C3-Si2-C4	114.1
C3-Si2-O5	106.5
C4-Si2-O5	108.0
Si2-O5-C6	127.4
O5-C6-C7	120.3
O5-C6-C20	123.0
C7-C6-C20	116.6
C6-C7-N8	119.3
C6-C7-N9	122.1
N8-C7-N9	118.6
C7-N9-C10	119.9

C[Si](C)(C)Oc1ccccc1

bond	length (Å)
C1-Si2	1.853
Si2-C3	1.860
Si2-C4	1.860
Si2-O5	1.662
O5-C6	1.366
C6:C7	1.392
C7:C8	1.390
C8:C9	1.391
C9:C10	1.391
C10:C11	1.390
C11:C6	1.392

angle	value (degrees)
C1-Si2-C3	111.8
C1-Si2-C4	111.7
C1-Si2-O5	104.3
C3-Si2-C4	109.8
C3-Si2-O5	109.5
C4-Si2-O5	109.5
Si2-O5-C6	124.0
O5-C6-C7	119.9
O5-C6-C11	119.9
C7-C6-C11	120.1
C6-C7-C8	119.7
C7-C8-C9	120.4
C8-C9-C10	119.5
C9-C10-C11	120.4